Effects of one substituent (computed, gas phase, 298.15 K, ±2 kJ/mol):

Bond dissociation enthalpy:

substituent	molecule	product	bond dissociation enthalpy (kJ/mol)
cyclopropyl	COC(NC(=O)c1ccccc1)C1CC1	COC(N[C]=O)C1CC1 + [c]1ccccc1	421
H	COCNC(=O)c1ccccc1	COCN[C]=O + [c]1ccccc1	422
vinyl	C=CC(NC(=O)c1ccccc1)OC	C=CC(N[C]=O)OC + [c]1ccccc1	422
tert-butyl	COC(NC(=O)c1ccccc1)C(C)(C)C	COC(N[C]=O)C(C)(C)C + [c]1ccccc1	423
phenyl	COC(NC(=O)c1ccccc1)c1ccccc1	COC(N[C]=O)c1ccccc1 + [c]1ccccc1	423
mercapto	COC(S)NC(=O)c1ccccc1	COC(S)N[C]=O + [c]1ccccc1	424
methylsulfonyl	COC(NC(=O)c1ccccc1)S(C)(=O)=O	COC(N[C]=O)S(C)(=O)=O + [c]1ccccc1	426
methoxycarbonyl	COC(=O)C(NC(=O)c1ccccc1)OC	COC(=O)C(N[C]=O)OC + [c]1ccccc1	426
formyl	COC(C=O)NC(=O)c1ccccc1	COC(C=O)N[C]=O + [c]1ccccc1	428
cyano	COC(C#N)NC(=O)c1ccccc1	COC(C#N)N[C]=O + [c]1ccccc1	429
carboxy	COC(NC(=O)c1ccccc1)C(=O)O	COC(N[C]=O)C(=O)O + [c]1ccccc1	429
nitro	COC(NC(=O)c1ccccc1)[N+](=O)[O-]	COC(N[C]=O)[N+](=O)[O-] + [c]1ccccc1	433

substituent	molecule	product	bond dissociation enthalpy (kJ/mol)
cyclopropyl	C=Cc1ccnc(C2CC2)n1	C=Cc1c[c]nc(C2CC2)n1 + [H]	442
dimethylamino	C=Cc1ccnc(N(C)C)n1	C=Cc1c[c]nc(N(C)C)n1 + [H]	442
ethynyl	C#Cc1nccc(C=C)n1	C#Cc1n[c]cc(C=C)n1 + [H]	448
acetyl	C=Cc1ccnc(C(C)=O)n1	C=Cc1c[c]nc(C(C)=O)n1 + [H]	448
formyl	C=Cc1ccnc(C=O)n1	C=Cc1c[c]nc(C=O)n1 + [H]	448
hydroxymethyl	C=Cc1ccnc(CO)n1	C=Cc1c[c]nc(CO)n1 + [H]	448
hydroxy	C=Cc1ccnc(O)n1	C=Cc1c[c]nc(O)n1 + [H]	450
bromo	C=Cc1ccnc(Br)n1	C=Cc1c[c]nc(Br)n1 + [H]	450
chloro	C=Cc1ccnc(Cl)n1	C=Cc1c[c]nc(Cl)n1 + [H]	450
acetoxy	C=Cc1ccnc(OC(C)=O)n1	C=Cc1c[c]nc(OC(C)=O)n1 + [H]	451
fluoro	C=Cc1ccnc(F)n1	C=Cc1c[c]nc(F)n1 + [H]	453
carboxy	C=Cc1ccnc(C(=O)O)n1	C=Cc1c[c]nc(C(=O)O)n1 + [H]	454

Proton affinity:

substituent	molecule	product	proton affinity (kJ/mol)
difluoromethyl	N=C(CCCO)OCC(F)F	[NH2+]=C(CCCO)OCC(F)F	959
4-cyanophenyl	N#Cc1ccc(COC(=N)CCCO)cc1	N#Cc1ccc(COC(=[NH2+])CCCO)cc1	966
H	COC(=N)CCCO	COC(=[NH2+])CCCO	979
allyl	C=CCCOC(=N)CCCO	C=CCCOC(=[NH2+])CCCO	987
methoxy	COCOC(=N)CCCO	COCOC(=[NH2+])CCCO	994
cyclobutyl	N=C(CCCO)OCC1CCC1	[NH2+]=C(CCCO)OCC1CCC1	997